## Vibrations of C=C[C@H]1CCCCN1[Si](C)(C)CCO, C11H23NOSi, calculated (gas phase, harmonic)

Harmonic vibrations (cm^-1): 17, 59, 73, 95, 115, 134, 154, 158, 180, 186, 216, 219, 249, 254, 289, 308, 312, 328, 372, 408, 445, 470, 492, 539, 612, 622, 667, 679, 689, 721, 747, 760, 795, 833, 848, 856, 866, 883, 933, 935, 940, 963, 986, 994, 1030, 1042, 1076, 1090, 1096, 1122, 1139, 1183, 1193, 1196, 1206, 1250, 1286, 1289, 1293, 1304, 1311, 1315, 1331, 1366, 1372, 1386, 1391, 1395, 1408, 1441, 1460, 1462, 1465, 1467, 1472, 1476, 1481, 1493, 1496, 1507, 1531, 1692, 2931, 2948, 2992, 3016, 3019, 3022, 3026, 3028, 3038, 3073, 3078, 3083, 3085, 3090, 3104, 3105, 3108, 3112, 3138, 3142, 3155, 3232, 3662
Zero-point energy: 206.0 kcal/mol
Entropy at 298.15 K (vibrations below 60 cm^-1 counted as 60): 542.0 J/(mol K)
Rotational constants (GHz): 0.690, 0.553, 0.409